# Reaction energies (computed, gas phase, 298.15 K, ±5 kJ/mol)

reaction: ΔH (kJ/mol)
- C#Cc1ccc(C=Cc2ccc(S(N)(=O)=O)nc2N)cc1C + Br = C#Cc1ccc(C(Br)Cc2ccc(S(N)(=O)=O)nc2N)cc1C: -47.7
- C#Cc1ccc(C=Cc2ccc(S(N)(=O)=O)nc2N)cc1C + O = C#Cc1ccc(C(O)Cc2ccc(S(N)(=O)=O)nc2N)cc1C: -36.2